# Conformers (computed, gas phase, atoms numbered as in the SMILES, hydrogens last, ±0.004 eV)

## NC[C@@H](Cc1cccs1)c1ccc(F)cc1

| conformer | shape | relative energy (eV) |
| --- | --- | --- |
| 1 | H17-N1-C2-C3 -60°; N1-C2-C3-C4 179°; C2-C3-C4-C5 -176°; C3-C4-C5-C6 -103°; C2-C3-C10-C11 -54° | 0.000 |
| 2 | H17-N1-C2-C3 64°; N1-C2-C3-C4 174°; C2-C3-C4-C5 -178°; C3-C4-C5-C6 -103°; C2-C3-C10-C11 127° | 0.000 |
| 3 | H17-N1-C2-C3 171°; N1-C2-C3-C4 -62°; C2-C3-C4-C5 -63°; C3-C4-C5-C6 106°; C2-C3-C10-C11 87° | 0.005 |
| 4 | H17-N1-C2-C3 73°; N1-C2-C3-C4 63°; C2-C3-C4-C5 -174°; C3-C4-C5-C6 83°; C2-C3-C10-C11 126° | 0.033 |
| 5 | H17-N1-C2-C3 63°; N1-C2-C3-C4 170°; C2-C3-C4-C5 62°; C3-C4-C5-C6 86°; C2-C3-C10-C11 -41° | 0.045 |

## NC[C@@H](Cc1ccncc1)C(=O)O

| conformer | shape | relative energy (eV) |
| --- | --- | --- |
| 1 | H14-N1-C2-C3 168°; N1-C2-C3-C4 169°; C2-C3-C4-C5 51°; C3-C4-C5-C6 79°; C2-C3-C11-O12 -146°; hydrogen bond O13-H···N1 1.76 Å | 0.000 |
| 2 | H14-N1-C2-C3 -74°; N1-C2-C3-C4 169°; C2-C3-C4-C5 -66°; C3-C4-C5-C6 109°; C2-C3-C11-O12 -139°; hydrogen bond O13-H···N1 1.78 Å | 0.007 |
| 3 | H14-N1-C2-C3 170°; N1-C2-C3-C4 -54°; C2-C3-C4-C5 -61°; C3-C4-C5-C6 -83°; C2-C3-C11-O12 -10° | 0.022 |
| 4 | H14-N1-C2-C3 -167°; N1-C2-C3-C4 170°; C2-C3-C4-C5 61°; C3-C4-C5-C6 82°; C2-C3-C11-O12 -6° | 0.076 |
| 5 | H14-N1-C2-C3 77°; N1-C2-C3-C4 67°; C2-C3-C4-C5 -171°; C3-C4-C5-C6 -96°; C2-C3-C11-O12 -84° | 0.078 |

## NC[C@@H](Cc1ccncc1)[N+](=O)[O-]

| conformer | shape | relative energy (eV) |
| --- | --- | --- |
| 1 | H14-N1-C2-C3 167°; N1-C2-C3-C4 -47°; C2-C3-C4-C5 -64°; C3-C4-C5-C6 -82°; C2-C3-N11-O12 164° | 0.000 |
| 2 | H14-N1-C2-C3 -54°; N1-C2-C3-C4 -176°; C2-C3-C4-C5 180°; C3-C4-C5-C6 83°; C2-C3-N11-O12 113° | 0.019 |
| 3 | H14-N1-C2-C3 -56°; N1-C2-C3-C4 -175°; C2-C3-C4-C5 -67°; C3-C4-C5-C6 102°; C2-C3-N11-O12 123° | 0.045 |
| 4 | H14-N1-C2-C3 81°; N1-C2-C3-C4 69°; C2-C3-C4-C5 -175°; C3-C4-C5-C6 -95°; C2-C3-N11-O12 -71° | 0.046 |
| 5 | H14-N1-C2-C3 -55°; N1-C2-C3-C4 -53°; C2-C3-C4-C5 -174°; C3-C4-C5-C6 86°; C2-C3-N11-O12 -80° | 0.055 |

## NC[C@@H](Cc1ccncc1)c1ccc(N)cc1

| conformer | shape | relative energy (eV) |
| --- | --- | --- |
| 1 | H18-N1-C2-C3 56°; N1-C2-C3-C4 178°; C2-C3-C4-C5 -174°; C3-C4-C5-C6 84°; C2-C3-C11-C12 126° | 0.000 |
| 2 | H18-N1-C2-C3 56°; N1-C2-C3-C4 178°; C2-C3-C4-C5 -171°; C3-C4-C5-C6 89°; C2-C3-C11-C12 128° | 0.002 |
| 3 | H18-N1-C2-C3 -170°; N1-C2-C3-C4 64°; C2-C3-C4-C5 -171°; C3-C4-C5-C6 87°; C2-C3-C11-C12 -57° | 0.023 |
| 4 | H18-N1-C2-C3 -170°; N1-C2-C3-C4 65°; C2-C3-C4-C5 -169°; C3-C4-C5-C6 89°; C2-C3-C11-C12 -55° | 0.026 |
| 5 | H18-N1-C2-C3 -176°; N1-C2-C3-C4 59°; C2-C3-C4-C5 63°; C3-C4-C5-C6 -90°; C2-C3-C11-C12 -37° | 0.028 |

## NC[C@@H](Cc1ccncc1)c1ccccc1

| conformer | shape | relative energy (eV) |
| --- | --- | --- |
| 1 | H17-N1-C2-C3 -60°; N1-C2-C3-C4 179°; C2-C3-C4-C5 -173°; C3-C4-C5-C6 85°; C2-C3-C11-C12 127° | 0.000 |
| 2 | H17-N1-C2-C3 58°; N1-C2-C3-C4 178°; C2-C3-C4-C5 -172°; C3-C4-C5-C6 88°; C2-C3-C11-C12 -55° | 0.001 |
| 3 | H17-N1-C2-C3 -177°; N1-C2-C3-C4 175°; C2-C3-C4-C5 -170°; C3-C4-C5-C6 84°; C2-C3-C11-C12 122° | 0.003 |
| 4 | H17-N1-C2-C3 173°; N1-C2-C3-C4 -60°; C2-C3-C4-C5 -63°; C3-C4-C5-C6 -79°; C2-C3-C11-C12 89° | 0.010 |
| 5 | H17-N1-C2-C3 55°; N1-C2-C3-C4 178°; C2-C3-C4-C5 -62°; C3-C4-C5-C6 -72°; C2-C3-C11-C12 119° | 0.042 |

## NC[C@@H](Cl)COc1ccccc1

| conformer | shape | relative energy (eV) |
| --- | --- | --- |
| 1 | H13-N1-C2-C3 -168°; N1-C2-C3-Cl4 -62°; C2-C3-C5-O6 65°; C3-C5-O6-C7 179°; C5-O6-C7-C8 3° | 0.000 |
| 2 | H13-N1-C2-C3 63°; N1-C2-C3-Cl4 62°; C2-C3-C5-O6 63°; C3-C5-O6-C7 -179°; C5-O6-C7-C8 179° | 0.012 |
| 3 | H13-N1-C2-C3 -169°; N1-C2-C3-Cl4 -62°; C2-C3-C5-O6 66°; C3-C5-O6-C7 79°; C5-O6-C7-C8 -178° | 0.024 |
| 4 | H13-N1-C2-C3 62°; N1-C2-C3-Cl4 63°; C2-C3-C5-O6 63°; C3-C5-O6-C7 78°; C5-O6-C7-C8 4° | 0.032 |
| 5 | H13-N1-C2-C3 86°; N1-C2-C3-Cl4 -177°; C2-C3-C5-O6 -49°; C3-C5-O6-C7 -180°; C5-O6-C7-C8 -1° | 0.046 |